Computed conformers (isolated molecules, atoms numbered as in the SMILES, hydrogens last, from a machine-learned potential, ±0.4 kJ/mol)

CO[C@H]1CC[C@@H](B(O)O)CC[C@@H]1S

{"conformer": "1", "shape": "C1-O2-C3-C4 86°; C5-C6-B7-O8 -177°; C6-B7-O8-H23 -179°; C6-B7-O9-H24 -1°; C11-C12-S13-H30 -178°", "relative_energy_kj_per_mol": 0.0}
{"conformer": "2", "shape": "C1-O2-C3-C4 81°; C5-C6-B7-O8 -161°; C6-B7-O8-H23 2°; C6-B7-O9-H24 -2°; C11-C12-S13-H30 -178°", "relative_energy_kj_per_mol": 8.0}
{"conformer": "3", "shape": "C1-O2-C3-C4 151°; C5-C6-B7-O8 -83°; C6-B7-O8-H23 -3°; C6-B7-O9-H24 2°; C11-C12-S13-H30 170°", "relative_energy_kj_per_mol": 12.8}
{"conformer": "4", "shape": "C1-O2-C3-C4 86°; C5-C6-B7-O8 -59°; C6-B7-O8-H23 0°; C6-B7-O9-H24 0°; C11-C12-S13-H30 -50°", "relative_energy_kj_per_mol": 13.9}
{"conformer": "5", "shape": "C1-O2-C3-C4 -67°; C5-C6-B7-O8 -74°; C6-B7-O8-H23 177°; C6-B7-O9-H24 -178°; C11-C12-S13-H30 -161°", "relative_energy_kj_per_mol": 17.9}

OB(O)[C@H](O)/C=C/[SiH3]

{"conformer": "1", "shape": "H9-O1-B2-O3 0°; O1-B2-O3-H10 180°; O1-B2-C4-O5 -177°; B2-C4-O5-H12 -176°; B2-C4-C6-C7 111°; hydrogen bond O3-H···O5 2.14 Å", "relative_energy_kj_per_mol": 0.0}
{"conformer": "2", "shape": "H9-O1-B2-O3 179°; O1-B2-O3-H10 0°; O1-B2-C4-O5 3°; B2-C4-O5-H12 -177°; B2-C4-C6-C7 -111°; hydrogen bond O1-H···O5 2.10 Å", "relative_energy_kj_per_mol": 6.1}
{"conformer": "3", "shape": "H9-O1-B2-O3 -179°; O1-B2-O3-H10 175°; O1-B2-C4-O5 -10°; B2-C4-O5-H12 176°; B2-C4-C6-C7 -102°; hydrogen bond O1-H···O5 2.14 Å", "relative_energy_kj_per_mol": 11.9}

N[C@H]1N[C@](C(F)(F)F)(S(N)(=O)=O)C[C@H]2CCC[C@@H]21

{"conformer": "1", "shape": "H19-N1-C2-N3 171°; N3-C4-C5-F6 55°; N3-C4-S9-N10 47°; C4-S9-N10-H23 -128°; N1 on C2 equatorial; C5 on C4 equatorial; S9 on C4 axial; C15 on C14 equatorial; C17 on C18 equatorial", "relative_energy_kj_per_mol": 0.0}
{"conformer": "2", "shape": "H19-N1-C2-N3 -51°; N3-C4-C5-F6 73°; N3-C4-S9-N10 -176°; C4-S9-N10-H23 133°; N1 on C2 equatorial; C5 on C4 equatorial; S9 on C4 axial; C15 on C14 equatorial; C17 on C18 equatorial", "relative_energy_kj_per_mol": 1.5}
{"conformer": "3", "shape": "H19-N1-C2-N3 -72°; N3-C4-C5-F6 73°; N3-C4-S9-N10 -175°; C4-S9-N10-H23 132°; N1 on C2 equatorial; C5 on C4 equatorial; S9 on C4 axial; C15 on C14 equatorial; C17 on C18 equatorial", "relative_energy_kj_per_mol": 3.3}
{"conformer": "4", "shape": "H19-N1-C2-N3 -51°; N3-C4-C5-F6 -51°; N3-C4-S9-N10 -58°; C4-S9-N10-H23 -118°; N1 on C2 equatorial; C5 on C4 equatorial; S9 on C4 axial; C15 on C14 equatorial; C17 on C18 equatorial", "relative_energy_kj_per_mol": 13.4}
{"conformer": "5", "shape": "H19-N1-C2-N3 72°; N3-C4-C5-F6 54°; N3-C4-S9-N10 46°; C4-S9-N10-H23 101°; N1 on C2 equatorial; C5 on C4 equatorial; S9 on C4 axial; C15 on C14 equatorial; C17 on C18 equatorial", "relative_energy_kj_per_mol": 15.0}

N[C@H]1N[C@](C(F)(F)F)(S(N)(=O)=O)C[C@@H]2CCC[C@H]21

{"conformer": "1", "shape": "H19-N1-C2-N3 162°; N3-C4-C5-F6 78°; N3-C4-S9-N10 -57°; C4-S9-N10-H23 91°; N1 on C2 axial; C5 on C4 axial; S9 on C4 equatorial; C15 on C14 equatorial; C17 on C18 equatorial", "relative_energy_kj_per_mol": 0.0}
{"conformer": "2", "shape": "H19-N1-C2-N3 -58°; N3-C4-C5-F6 -35°; N3-C4-S9-N10 -174°; C4-S9-N10-H23 134°; N1 on C2 axial; C5 on C4 axial; S9 on C4 equatorial; C15 on C14 equatorial; C17 on C18 equatorial", "relative_energy_kj_per_mol": 0.3}
{"conformer": "3", "shape": "H19-N1-C2-N3 -66°; N3-C4-C5-F6 74°; N3-C4-S9-N10 -176°; C4-S9-N10-H23 -100°", "relative_energy_kj_per_mol": 2.9}
{"conformer": "4", "shape": "H19-N1-C2-N3 53°; N3-C4-C5-F6 90°; N3-C4-S9-N10 -52°; C4-S9-N10-H23 49°; N1 on C2 axial; C5 on C4 axial; S9 on C4 equatorial; C15 on C14 equatorial; C17 on C18 equatorial", "relative_energy_kj_per_mol": 3.2}
{"conformer": "5", "shape": "H19-N1-C2-N3 -65°; N3-C4-C5-F6 -178°; N3-C4-S9-N10 50°; C4-S9-N10-H23 105°", "relative_energy_kj_per_mol": 3.5}